# Computed bond strengths (gas phase, 298.15 K, some bonds left out, machine-learned potential, ±0.6 kcal/mol)

## Cc1cccc2cc(C(C)(C)C)[nH]c12

bond: radicals formed | bond dissociation enthalpy (kcal/mol)
- C-H: Cc1cccc2[c]c(C(C)(C)C)[nH]c12 + [H] (hydrogen atom) | 118.1
- C-H: Cc1cc[c]c2cc(C(C)(C)C)[nH]c12 + [H] (hydrogen atom) | 112.0
- C-H: Cc1[c]ccc2cc(C(C)(C)C)[nH]c12 + [H] (hydrogen atom) | 111.8
- C-H: Cc1c[c]cc2cc(C(C)(C)C)[nH]c12 + [H] (hydrogen atom) | 111.7
- C-C: Cc1cccc2c[c][nH]c12 + C[C](C)C (tert-butyl radical) | 106.5
- C-C: [CH3] (methyl radical) + CC(C)(C)c1cc2ccc[c]c2[nH]1 | 103.4
- C-H: [CH2]C(C)(C)c1cc2cccc(C)c2[nH]1 + [H] (hydrogen atom) | 100.8
- N-H: Cc1cccc2c1[N]C(C(C)(C)C)=C2 + [H] (hydrogen atom) | 89.1
- C-H: [CH2]c1cccc2cc(C(C)(C)C)[nH]c12 + [H] (hydrogen atom) | 87.7
- C-C: C[C](C)c1cc2cccc(C)c2[nH]1 + [CH3] (methyl radical) | 72.6

## Cc1cccc2cc(C(C)C)[nH]c12

- C-H: Cc1cccc2[c]c(C(C)C)[nH]c12 + [H] (hydrogen atom) | 119.6
- C-H: Cc1cc[c]c2cc(C(C)C)[nH]c12 + [H] (hydrogen atom) | 113.9
- C-H: Cc1[c]ccc2cc(C(C)C)[nH]c12 + [H] (hydrogen atom) | 112.9
- C-H: Cc1c[c]cc2cc(C(C)C)[nH]c12 + [H] (hydrogen atom) | 112.8
- C-C: Cc1cccc2c[c][nH]c12 + C[CH]C (isopropyl radical) | 108.7
- C-C: [CH3] (methyl radical) + CC(C)c1cc2ccc[c]c2[nH]1 | 104.4
- C-H: [CH2]C(C)c1cc2cccc(C)c2[nH]1 + [H] (hydrogen atom) | 101.6
- N-H: Cc1cccc2c1[N]C(C(C)C)=C2 + [H] (hydrogen atom) | 90.3
- C-H: [CH2]c1cccc2cc(C(C)C)[nH]c12 + [H] (hydrogen atom) | 88.8
- C-H: C[C](C)c1cc2cccc(C)c2[nH]1 + [H] (hydrogen atom) | 83.3
- C-C: C[CH]c1cc2cccc(C)c2[nH]1 + [CH3] (methyl radical) | 73.9

## Cc1cccc2cc(C(F)(F)F)[nH]c12

- C-F: Cc1cccc2cc([C](F)F)[nH]c12 + [F] (fluorine atom) | 118.3
- C-C: Cc1cccc2c[c][nH]c12 + F[C](F)F | 116.2
- C-H: Cc1cc[c]c2cc(C(F)(F)F)[nH]c12 + [H] (hydrogen atom) | 114.3
- C-C: [CH3] (methyl radical) + FC(F)(F)c1cc2ccc[c]c2[nH]1 | 105.3
- N-H: Cc1cccc2c1[N]C(C(F)(F)F)=C2 + [H] (hydrogen atom) | 92.3
- C-H: [CH2]c1cccc2cc(C(F)(F)F)[nH]c12 + [H] (hydrogen atom) | 89.1

## Cc1cccc2cc(C=O)[nH]c12

- C-H: Cc1cccc2[c]c(C=O)[nH]c12 + [H] (hydrogen atom) | 120.0
- C-H: Cc1[c]ccc2cc(C=O)[nH]c12 + [H] (hydrogen atom) | 113.0
- C-C: Cc1cccc2c[c][nH]c12 + [CH]=O (formyl radical) | 109.2
- C-C: [CH3] (methyl radical) + O=Cc1cc2ccc[c]c2[nH]1 | 105.4
- N-H: Cc1cccc2c1[N]C(C=O)=C2 + [H] (hydrogen atom) | 94.7
- C-H: Cc1cccc2cc([C]=O)[nH]c12 + [H] (hydrogen atom) | 93.5
- C-H: [CH2]c1cccc2cc(C=O)[nH]c12 + [H] (hydrogen atom) | 88.9

## Cc1cccc2cc(CN)[nH]c12

- C-H: Cc1cccc2[c]c(CN)[nH]c12 + [H] (hydrogen atom) | 119.6
- C-H: Cc1cc[c]c2cc(CN)[nH]c12 + [H] (hydrogen atom) | 113.1
- C-H: Cc1c[c]cc2cc(CN)[nH]c12 + [H] (hydrogen atom) | 112.8
- C-C: Cc1cccc2c[c][nH]c12 + [CH2]N | 104.7
- C-C: [CH3] (methyl radical) + NCc1cc2ccc[c]c2[nH]1 | 104.6
- N-H: Cc1cccc2cc(C[NH])[nH]c12 + [H] (hydrogen atom) | 100.5
- N-H: Cc1cccc2c1[N]C(CN)=C2 + [H] (hydrogen atom) | 92.0
- C-H: [CH2]c1cccc2cc(CN)[nH]c12 + [H] (hydrogen atom) | 88.8
- C-H: Cc1cccc2cc([CH]N)[nH]c12 + [H] (hydrogen atom) | 82.1
- C-N: [CH2]c1cc2cccc(C)c2[nH]1 + [NH2] (amino radical) | 71.8

## Cc1cccc2cc(Cc3ccccc3)[nH]c12

- C-H: Cc1cccc2[c]c(Cc3ccccc3)[nH]c12 + [H] (hydrogen atom) | 119.7
- C-H: Cc1cc[c]c2cc(Cc3ccccc3)[nH]c12 + [H] (hydrogen atom) | 113.2
- C-H: Cc1[c]ccc2cc(Cc3ccccc3)[nH]c12 + [H] (hydrogen atom) | 113.0
- C-H: Cc1cccc2cc(Cc3cc[c]cc3)[nH]c12 + [H] (hydrogen atom) | 112.9
- C-H: Cc1c[c]cc2cc(Cc3ccccc3)[nH]c12 + [H] (hydrogen atom) | 112.9
- C-H: Cc1cccc2cc(Cc3[c]cccc3)[nH]c12 + [H] (hydrogen atom) | 112.6
- C-H: Cc1cccc2cc(Cc3c[c]ccc3)[nH]c12 + [H] (hydrogen atom) | 112.5
- C-C: [CH3] (methyl radical) + [c]1cccc2cc(Cc3ccccc3)[nH]c12 | 104.8
- C-C: Cc1cccc2c[c][nH]c12 + [CH2]c1ccccc1 (benzyl radical) | 99.4
- N-H: Cc1cccc2c1[N]C(Cc1ccccc1)=C2 + [H] (hydrogen atom) | 90.8
- C-H: [CH2]c1cccc2cc(Cc3ccccc3)[nH]c12 + [H] (hydrogen atom) | 88.9
- C-C: [CH2]c1cc2cccc(C)c2[nH]1 + [c]1ccccc1 (phenyl radical) | 88.5
- C-H: Cc1cccc2cc([CH]c3ccccc3)[nH]c12 + [H] (hydrogen atom) | 80.0

## Cc1cccc2cc(Cl)[nH]c12

- C-H: Cc1cc[c]c2cc(Cl)[nH]c12 + [H] (hydrogen atom) | 113.5
- C-C: [CH3] (methyl radical) + Clc1cc2ccc[c]c2[nH]1 | 105.1
- C-Cl: Cc1cccc2c[c][nH]c12 + [Cl] (chlorine atom) | 101.6
- C-H: [CH2]c1cccc2cc(Cl)[nH]c12 + [H] (hydrogen atom) | 89.1
- N-H: Cc1cccc2c1[N]C(Cl)=C2 + [H] (hydrogen atom) | 88.8

## Cc1cccc2cc(F)[nH]c12

- C-F: Cc1cccc2c[c][nH]c12 + [F] (fluorine atom) | 129.7
- C-H: Cc1[c]ccc2cc(F)[nH]c12 + [H] (hydrogen atom) | 113.1
- C-H: Cc1c[c]cc2cc(F)[nH]c12 + [H] (hydrogen atom) | 112.9
- C-C: [CH3] (methyl radical) + Fc1cc2ccc[c]c2[nH]1 | 104.9
- C-H: [CH2]c1cccc2cc(F)[nH]c12 + [H] (hydrogen atom) | 89.2
- N-H: Cc1cccc2c1[N]C(F)=C2 + [H] (hydrogen atom) | 85.5